## Heats of reaction, calculated (gas phase, 298.15 K, ±3 kJ/mol)

reaction	type	reaction enthalpy (kJ/mol)	ΔG (kJ/mol)
O=CC(Cl)CC(O)C1CO1 ⇌ O=CC=CC(O)C1CO1 + hydrogen chloride (Cl)	reverse of the addition of hydrogen chloride to the C=C bond	47	4
O=CC=CC(O)(Cl)C1CO1 + hydrogen chloride (Cl) ⇌ O=CC=CC(O)C1CO1 + chlorine (ClCl)	reverse of the chlorination of a saturated carbon	137	134
formaldehyde (C=O) + CC=CC(O)C1CO1 ⇌ O=CC=CC(O)C1CO1 + methane (C)	reverse of the exchange of groups with methane	-51	-44
O=CCC(Cl)C(O)C1CO1 ⇌ O=CC=CC(O)C1CO1 + hydrogen chloride (Cl)	reverse of the addition of hydrogen chloride to the C=C bond	53	7
O=c1cc(Cl)oc(Br)c1 + hydrogen chloride (Cl) ⇌ O=c1ccoc(Br)c1 + chlorine (ClCl)	reverse of the chlorination of the aromatic ring	111	109
O=c1ccoc(Cl)c1 + hydrogen bromide (Br) ⇌ O=c1ccoc(Br)c1 + hydrogen chloride (Cl)	reverse of the exchange of bromine for chlorine	-2	-2
O=c1cc(Br)oc([N+](=O)[O-])c1 + water (O) ⇌ O=c1ccoc(Br)c1 + nitric acid (O[N+](=O)[O-])	reverse of the nitration of the aromatic ring with nitric acid	89	83
O=c1ccoc(Br)c1Cl + hydrogen chloride (Cl) ⇌ O=c1ccoc(Br)c1 + chlorine (ClCl)	reverse of the chlorination of the aromatic ring	104	101